Tautomeric equilibria, calculated (gas phase, 298.15 K, from a machine-learned potential, ±0.4 kcal/mol):

tautomer A,tautomer B,ΔH (A to B) (kcal/mol),ΔG (A to B) (kcal/mol)
C=C(O)CC(=N)OC,COC(=N)CC(C)=O,-10.7,-12.1
C=C(O)C=C(N)OC,COC(=N)CC(C)=O,-17.1,-18.2
COC(N)=CC(C)=O,COC(=N)CC(C)=O,3.4,3.2
COC(=N)C=C(C)O,COC(=N)CC(C)=O,1.1,-0.4